# Bond dissociation enthalpies (calculated, isolated molecules, 298.15 K, ±0.5 kcal/mol)

## CCCNC(=O)C(N)C(C)C

bond: radicals formed | bond dissociation enthalpy (kcal/mol)
N-H: CCC[N]C(=O)C(N)C(C)C + hydrogen atom, [H] | 108.8
C-H: [CH2]CCNC(=O)C(N)C(C)C + hydrogen atom, [H] | 101.2
C-H: [CH2]C(C)C(N)C(=O)NCCC + hydrogen atom, [H] | 101.0
N-H: CCCNC(=O)C([NH])C(C)C + hydrogen atom, [H] | 100.0
C-H: C[CH]CNC(=O)C(N)C(C)C + hydrogen atom, [H] | 99.2
C-N: CCC[NH] + CC(C)C(N)[C]=O | 98.2
C-N: [CH2]CC + CC(C)C(N)C([NH])=O | 98.1
C-H: CCCNC(=O)C(N)[C](C)C + hydrogen atom, [H] | 96.6
C-H: CC[CH]NC(=O)C(N)C(C)C + hydrogen atom, [H] | 96.0
C-C: methyl radical, [CH3] + [CH2]CNC(=O)C(N)C(C)C | 90.4
C-C: C[CH]C(N)C(=O)NCCC + methyl radical, [CH3] | 89.1
C-H: CCCNC(=O)[C](N)C(C)C + hydrogen atom, [H] | 86.4
C-C: CCCN[C]=O + CC(C)[CH]N | 83.1
C-N: CCCNC(=O)[CH]C(C)C + amino radical, [NH2] | 83.0
C-C: ethyl radical, [CH2]C + [CH2]NC(=O)C(N)C(C)C | 82.2
C-C: CCCNC(=O)[CH]N + isopropyl radical, C[CH]C | 76.6

## CCCNC(=O)C(N)C(F)(F)F

C-F: CCCNC(=O)C(N)[C](F)F + fluorine atom, [F] | 125.7
N-H: CCC[N]C(=O)C(N)C(F)(F)F + hydrogen atom, [H] | 109.1
N-H: CCCNC(=O)C([NH])C(F)(F)F + hydrogen atom, [H] | 102.6
C-H: [CH2]CCNC(=O)C(N)C(F)(F)F + hydrogen atom, [H] | 101.5
C-N: CCC[NH] + NC([C]=O)C(F)(F)F | 99.6
C-H: C[CH]CNC(=O)C(N)C(F)(F)F + hydrogen atom, [H] | 99.5
C-N: [CH2]CC + [NH]C(=O)C(N)C(F)(F)F | 98.9
C-H: CC[CH]NC(=O)C(N)C(F)(F)F + hydrogen atom, [H] | 93.4
C-C: methyl radical, [CH3] + [CH2]CNC(=O)C(N)C(F)(F)F | 90.5
C-N: CCCNC(=O)[CH]C(F)(F)F + amino radical, [NH2] | 86.2
C-C: CCCNC(=O)[CH]N + F[C](F)F | 84.9
C-H: CCCNC(=O)[C](N)C(F)(F)F + hydrogen atom, [H] | 82.8
C-C: ethyl radical, [CH2]C + [CH2]NC(=O)C(N)C(F)(F)F | 82.8
C-C: CCCN[C]=O + N[CH]C(F)(F)F | 78.5